## Computed conformers (gas phase, atoms numbered as in the SMILES, hydrogens last, machine-learned potential, ±0.1 kcal/mol)

### CC(C)/C=C/[C@@H](C=O)c1ccc(N)cc1

conformer: shape | ΔE (kcal/mol)
1: C1-C2-C4-C5 117°; C4-C5-C6-C7 -139°; C5-C6-C7-O8 4°; C5-C6-C9-C10 112°; C11-C12-N13-H29 157° | 0.00
2: C1-C2-C4-C5 122°; C4-C5-C6-C7 126°; C5-C6-C7-O8 10°; C5-C6-C9-C10 109°; C11-C12-N13-H29 -157° | 0.42
3: C1-C2-C4-C5 -117°; C4-C5-C6-C7 124°; C5-C6-C7-O8 11°; C5-C6-C9-C10 107°; C11-C12-N13-H29 156° | 0.42
4: C1-C2-C4-C5 120°; C4-C5-C6-C7 118°; C5-C6-C7-O8 -125°; C5-C6-C9-C10 10°; C11-C12-N13-H29 -26° | 0.48
5: C1-C2-C4-C5 3°; C4-C5-C6-C7 127°; C5-C6-C7-O8 9°; C5-C6-C9-C10 108°; C11-C12-N13-H29 -27° | 0.62

### CC(=O)NCOC(=O)Cc1ccco1

1: C1-C2-N4-C5 -167°; C2-N4-C5-O6 75°; N4-C5-O6-C7 64°; C5-O6-C7-O8 9°; O6-C7-C9-C10 77° | 0.00
2: C1-C2-N4-C5 173°; C2-N4-C5-O6 -91°; N4-C5-O6-C7 -68°; C5-O6-C7-O8 2°; O6-C7-C9-C10 -165° | 0.47
3: C1-C2-N4-C5 -175°; C2-N4-C5-O6 91°; N4-C5-O6-C7 68°; C5-O6-C7-O8 -2°; O6-C7-C9-C10 -47° | 0.70
4: C1-C2-N4-C5 172°; C2-N4-C5-O6 -77°; N4-C5-O6-C7 167°; C5-O6-C7-O8 7°; O6-C7-C9-C10 68° | 2.55
5: C1-C2-N4-C5 170°; C2-N4-C5-O6 -85°; N4-C5-O6-C7 -178°; C5-O6-C7-O8 0°; O6-C7-C9-C10 -37° | 3.03

### O=S(=O)([C@@H]1CCCNCC1)[C@@H]1CN[C@@H]2CC[C@@H]12

1: O1-S2-C4-C5 170°; O1-S2-C11-C12 -64° | 0.00
2: O1-S2-C4-C5 66°; O1-S2-C11-C12 -72° | 0.09
3: O1-S2-C4-C5 -57°; O1-S2-C11-C12 -61° | 0.10
4: O1-S2-C4-C5 178°; O1-S2-C11-C12 54° | 0.44
5: O1-S2-C4-C5 -56°; O1-S2-C11-C12 -64° | 1.11

### O=S(=O)([C@@H]1CCCNCC1)[C@@H]1CN[C@@H]2CC[C@H]12

1: O1-S2-C4-C5 -60°; O1-S2-C11-C12 54° | 0.00
2: O1-S2-C4-C5 68°; O1-S2-C11-C12 27° | 1.26
3: O1-S2-C4-C5 44°; O1-S2-C11-C12 169° | 1.27
4: O1-S2-C4-C5 -57°; O1-S2-C11-C12 28° | 1.83
5: O1-S2-C4-C5 71°; O1-S2-C11-C12 -73° | 2.57

### O=S(=O)([C@@H]1CCCNCC1)[C@@H]1CN[C@H]2CC[C@H]21

1: O1-S2-C4-C5 -64°; O1-S2-C11-C12 65° | 0.00
2: O1-S2-C4-C5 162°; O1-S2-C11-C12 178° | 0.94
3: O1-S2-C4-C5 -180°; O1-S2-C11-C12 84° | 1.32
4: O1-S2-C4-C5 83°; O1-S2-C11-C12 167° | 1.46
5: O1-S2-C4-C5 54°; O1-S2-C11-C12 -171° | 2.14

### CS[C@@H]1C=C(Br)C1

1: C1-S2-C3-C4 45° | 0.00
2: C1-S2-C3-C4 176° | 0.28
3: C1-S2-C3-C4 -71° | 0.56

14
CS[C@@H]1C=C(Br)C1 conformer 1, 0.00 kcal/mol
C 0.2117 0.2582 -2.0277
S -1.4039 0.5186 -1.2768
C -0.9989 0.3016 0.4647
C 0.2452 0.9770 1.0054
C 0.7678 -0.1896 1.3973
Br 2.3453 -0.6487 2.2835
C -0.3641 -1.0574 0.9163
H 0.0506 0.2636 -3.1027
H 0.9038 1.0537 -1.7649
H 0.6323 -0.7039 -1.7436
H -1.9139 0.5447 1.0043
H 0.5612 2.0072 1.0537
H -0.1237 -1.7349 0.0997
H -0.9133 -1.5902 1.6908

14
CS[C@@H]1C=C(Br)C1 conformer 2, 0.28 kcal/mol
C 1.0509 -0.1810 2.1921
S 1.6127 0.0056 0.4914
C 0.1076 -0.5089 -0.3441
C 0.1839 -0.3892 -1.8513
C -0.8221 0.4898 -1.8836
Br -1.6939 1.3763 -3.2755
C -1.0613 0.5356 -0.3993
H 0.7795 -1.2149 2.3968
H 1.8785 0.1023 2.8373
H 0.2044 0.4720 2.3951
H -0.2005 -1.4895 0.0220
H 0.8183 -0.8500 -2.5912
H -0.8261 1.4843 0.0794
H -2.0318 0.1678 -0.0692

14
CS[C@@H]1C=C(Br)C1 conformer 3, 0.56 kcal/mol
C -1.5241 -0.3520 -1.9125
S -1.1871 -1.1043 -0.3118
C -0.2615 0.2477 0.4309
C 1.1343 0.5116 -0.1025
C 1.6942 0.1769 1.0632
Br 3.4612 0.1102 1.6622
C 0.4151 -0.1643 1.7781
H -2.0993 0.5641 -1.7942
H -0.5989 -0.1449 -2.4462
H -2.1095 -1.0656 -2.4865
H -0.8944 1.1315 0.5115
H 1.5098 0.8446 -1.0569
H 0.1625 0.4610 2.6316
H 0.2976 -1.2165 2.0331